**Electron affinities of radicals (calculated, isolated molecules, 298.15 K, machine-learned potential, ±0.5 kcal/mol)**

radical: anion; electron affinity (kcal/mol)
- CC(=O)[CH]C1=CC1: CC(=O)[CH-]C1=CC1; 44.1
- [CH2]C(=O)CC1=CC1: [CH2-]C(=O)CC1=CC1; 46.1
- [CH2]S(=O)C1=CC1C#CC: [CH2-]S(=O)C1=CC1C#CC; 47.7
- [CH2]C(=O)C1=CC1: [CH2-]C(=O)C1=CC1; 49.4
- [CH2]C(=O)C1=CC1P(C)C: [CH2-]C(=O)C1=CC1P(C)C; 53.6
- [CH2]C(=O)C1=CC1C(F)F: [CH2-]C(=O)C1=CC1C(F)F; 57.7
- CC#CC1C=C1C([NH])=O: CC#CC1C=C1C([NH-])=O; 73.9